# Conformers (computed, isolated molecules, atoms numbered as in the SMILES, hydrogens last, ±0.1 kcal/mol)

## CN(C)[C@H](O)/C=C\Cc1ccccc1

conformer: shape | relative energy (kcal/mol)
1: C1-N2-C4-O5 -61°; N2-C4-O5-H22 -77°; N2-C4-C6-C7 -72°; C6-C7-C8-C9 118°; C7-C8-C9-C10 -76° | 0.00
2: C1-N2-C4-O5 -61°; N2-C4-O5-H22 -58°; N2-C4-C6-C7 -136°; C6-C7-C8-C9 -106°; C7-C8-C9-C10 -118° | 0.02
3: C1-N2-C4-O5 70°; N2-C4-O5-H22 45°; N2-C4-C6-C7 -105°; C6-C7-C8-C9 129°; C7-C8-C9-C10 75° | 0.16
4: C1-N2-C4-O5 -63°; N2-C4-O5-H22 -82°; N2-C4-C6-C7 155°; C6-C7-C8-C9 -94°; C7-C8-C9-C10 -54° | 0.54
5: C1-N2-C4-O5 179°; N2-C4-O5-H22 -62°; N2-C4-C6-C7 -138°; C6-C7-C8-C9 119°; C7-C8-C9-C10 -69° | 0.56

## CC(=O)NCC(=O)N=[N+]=[N-]

1: C1-C2-N4-C5 -180°; C2-N4-C5-C6 -178°; N4-C5-C6-O7 0°; C5-C6-N8-N9 180° | 0.00
2: C1-C2-N4-C5 172°; C2-N4-C5-C6 -76°; N4-C5-C6-O7 -12°; C5-C6-N8-N9 179° | 0.80
3: C1-C2-N4-C5 174°; C2-N4-C5-C6 -66°; N4-C5-C6-O7 161°; C5-C6-N8-N9 179° | 1.74
4: C1-C2-N4-C5 179°; C2-N4-C5-C6 178°; N4-C5-C6-O7 -180°; C5-C6-N8-N9 -180° | 2.79

## CC(C)[C@H]1CC[C@H](Cc2ccccc2)C1

1: C1-C2-C4-C5 178°; C6-C7-C8-C9 61°; C7-C8-C9-C10 78° | 0.00
2: C1-C2-C4-C5 179°; C6-C7-C8-C9 176°; C7-C8-C9-C10 -74° | 0.05
3: C1-C2-C4-C5 62°; C6-C7-C8-C9 66°; C7-C8-C9-C10 -103° | 0.44
4: C1-C2-C4-C5 179°; C6-C7-C8-C9 -59°; C7-C8-C9-C10 -92° | 0.72

## CC(C)[C@H]1CC[C@@H](Cc2ccccc2)C1

1: C1-C2-C4-C5 61°; C6-C7-C8-C9 -179°; C7-C8-C9-C10 -99° | 0.00
2: C1-C2-C4-C5 -178°; C6-C7-C8-C9 180°; C7-C8-C9-C10 -105° | 0.09
3: C1-C2-C4-C5 -176°; C6-C7-C8-C9 -63°; C7-C8-C9-C10 -76° | 0.14
4: C1-C2-C4-C5 -175°; C6-C7-C8-C9 63°; C7-C8-C9-C10 -90° | 0.66

## FC(F)(F)OC1=C[C@H]2CC[C@@H]1C2

1: F1-C2-O5-C6 -60°; C2-O5-C6-C7 -2° | 0.00
2: F1-C2-O5-C6 -48°; C2-O5-C6-C7 157° | 0.68

## C[S@](=O)C/C(O)=C/F

1: C1-S2-C4-C5 57°; S2-C4-C5-O6 54°; C4-C5-O6-H14 -23°; hydrogen bond O6-H···O3 1.82 Å | 0.00
2: C1-S2-C4-C5 168°; S2-C4-C5-O6 -62°; C4-C5-O6-H14 28°; hydrogen bond O6-H···O3 1.88 Å | 1.47
3: C1-S2-C4-C5 51°; S2-C4-C5-O6 -100°; C4-C5-O6-H14 178° | 1.60
4: C1-S2-C4-C5 -77°; S2-C4-C5-O6 76°; C4-C5-O6-H14 180° | 2.14
5: C1-S2-C4-C5 -177°; S2-C4-C5-O6 81°; C4-C5-O6-H14 -175° | 2.21